## Computed effects of one substituent (isolated molecules, 298.15 K, from a machine-learned potential, ±2 kJ/mol)

### Bond dissociation enthalpy

substituent,molecule,product,bond dissociation enthalpy (kJ/mol)
methylthio,CSc1ccc(S)cc1,CSc1c[c]c(S)cc1 + [H],469
tert-butyl,CC(C)(C)c1ccc(S)cc1,CC(C)(C)c1c[c]c(S)cc1 + [H],471
aminomethyl,NCc1ccc(S)cc1,NCc1c[c]c(S)cc1 + [H],471
isopropyl,CC(C)c1ccc(S)cc1,CC(C)c1c[c]c(S)cc1 + [H],471
cyclopropyl,Sc1ccc(C2CC2)cc1,Sc1[c]cc(C2CC2)cc1 + [H],471
ethyl,CCc1ccc(S)cc1,CCc1c[c]c(S)cc1 + [H],471
benzyl,Sc1ccc(Cc2ccccc2)cc1,Sc1[c]cc(Cc2ccccc2)cc1 + [H],471
hydroxymethyl,OCc1ccc(S)cc1,OCc1c[c]c(S)cc1 + [H],472
phenyl,Sc1ccc(-c2ccccc2)cc1,Sc1[c]cc(-c2ccccc2)cc1 + [H],472
methoxy,COc1ccc(S)cc1,COc1c[c]c(S)cc1 + [H],472
acetyl,CC(=O)c1ccc(S)cc1,CC(=O)c1c[c]c(S)cc1 + [H],472
dimethylamino,CN(C)c1ccc(S)cc1,CN(C)c1c[c]c(S)cc1 + [H],472
bromo,Sc1ccc(Br)cc1,Sc1[c]cc(Br)cc1 + [H],472
formyl,O=Cc1ccc(S)cc1,O=Cc1c[c]c(S)cc1 + [H],472
chloro,Sc1ccc(Cl)cc1,Sc1[c]cc(Cl)cc1 + [H],473
hydroxy,Oc1ccc(S)cc1,Oc1c[c]c(S)cc1 + [H],473
amino,Nc1ccc(S)cc1,Nc1c[c]c(S)cc1 + [H],473
methylsulfonyl,CS(=O)(=O)c1ccc(S)cc1,CS(=O)(=O)c1c[c]c(S)cc1 + [H],474
nitro,O=[N+]([O-])c1ccc(S)cc1,O=[N+]([O-])c1c[c]c(S)cc1 + [H],475
carboxy,O=C(O)c1ccc(S)cc1,O=C(O)c1c[c]c(S)cc1 + [H],476

substituent,molecule,product,bond dissociation enthalpy (kJ/mol)
methylsulfonyl,COC(=O)CNC(=O)c1cccc(S(C)(=O)=O)c1,COC(=O)CN[C]=O + CS(=O)(=O)c1c[c]ccc1,426
H,COC(=O)CNC(=O)c1ccccc1,COC(=O)CN[C]=O + [c]1ccccc1,427
ethynyl,C#Cc1cccc(C(=O)NCC(=O)OC)c1,C#Cc1c[c]ccc1 + COC(=O)CN[C]=O,427
formyl,COC(=O)CNC(=O)c1cccc(C=O)c1,COC(=O)CN[C]=O + O=Cc1c[c]ccc1,427
methyl,COC(=O)CNC(=O)c1cccc(C)c1,COC(=O)CN[C]=O + Cc1c[c]ccc1,427
hydroxymethyl,COC(=O)CNC(=O)c1cccc(CO)c1,COC(=O)CN[C]=O + OCc1c[c]ccc1,427
vinyl,C=Cc1cccc(C(=O)NCC(=O)OC)c1,C=Cc1c[c]ccc1 + COC(=O)CN[C]=O,427
mercapto,COC(=O)CNC(=O)c1cccc(S)c1,COC(=O)CN[C]=O + Sc1c[c]ccc1,427
trifluoromethyl,COC(=O)CNC(=O)c1cccc(C(F)(F)F)c1,COC(=O)CN[C]=O + FC(F)(F)c1c[c]ccc1,427
tert-butyl,COC(=O)CNC(=O)c1cccc(C(C)(C)C)c1,COC(=O)CN[C]=O + CC(C)(C)c1c[c]ccc1,428
acetoxy,COC(=O)CNC(=O)c1cccc(OC(C)=O)c1,COC(=O)CN[C]=O + CC(=O)Oc1c[c]ccc1,428
methoxycarbonyl,COC(=O)CNC(=O)c1cccc(C(=O)OC)c1,COC(=O)CN[C]=O + COC(=O)c1c[c]ccc1,428
methylthio,COC(=O)CNC(=O)c1cccc(SC)c1,COC(=O)CN[C]=O + CSc1c[c]ccc1,428
cyclopropyl,COC(=O)CNC(=O)c1cccc(C2CC2)c1,COC(=O)CN[C]=O + [c]1cccc(C2CC2)c1,428
amino,COC(=O)CNC(=O)c1cccc(N)c1,COC(=O)CN[C]=O + Nc1c[c]ccc1,428
dimethylamino,COC(=O)CNC(=O)c1cccc(N(C)C)c1,COC(=O)CN[C]=O + CN(C)c1c[c]ccc1,429
methoxy,COC(=O)CNC(=O)c1cccc(OC)c1,COC(=O)CN[C]=O + COc1c[c]ccc1,429
hydroxy,COC(=O)CNC(=O)c1cccc(O)c1,COC(=O)CN[C]=O + Oc1c[c]ccc1,429
acetamido,COC(=O)CNC(=O)c1cccc(NC(C)=O)c1,COC(=O)CN[C]=O + CC(=O)Nc1c[c]ccc1,430
carbamoyl,COC(=O)CNC(=O)c1cccc(C(N)=O)c1,COC(=O)CN[C]=O + NC(=O)c1c[c]ccc1,430

### Hydrogenation of the C=O bond with [H][H]

substituent,molecule,product,reaction enthalpy (kJ/mol)
methylsulfonyl,CS(=O)(=O)CC(=O)C(O)CCl,CS(=O)(=O)CC(O)C(O)CCl,-78
aminomethyl,NCCC(=O)C(O)CCl,NCCC(O)C(O)CCl,-75
methoxymethyl,COCCC(=O)C(O)CCl,COCCC(O)C(O)CCl,-73
chloromethyl,O=C(CCCl)C(O)CCl,OC(CCl)C(O)CCCl,-73
hydroxy,O=C(CO)C(O)CCl,OCC(O)C(O)CCl,-72
methylthio,CSCC(=O)C(O)CCl,CSCC(O)C(O)CCl,-66
H,CC(=O)C(O)CCl,CC(O)C(O)CCl,-65
dimethylphosphino,CP(C)CC(=O)C(O)CCl,CP(C)CC(O)C(O)CCl,-61